# Computed conformers of C=C/C(=N/O)[C@@H]1N[C@@H](C(N)=O)[C@H]([C@@H](O)/C=C/c2ncco2)CO1 (gas phase, atoms numbered as in the SMILES, hydrogens last, from a machine-learned potential, ±0.1 kcal/mol)

conformer  shape                                                                                                                                                 energy above the lowest (kcal/mol)
1          C1-C2-C3-N4 175°; C3-N4-O5-H27 -176°; C2-C3-C6-N7 86°; N7-C8-C9-N10 -13°; C8-C9-N10-H31 7°; hydrogen bond O14-H···O11 1.79 Å                          0.00
2          C1-C2-C3-N4 -10°; C3-N4-O5-H27 -178°; C2-C3-C6-N7 99°; N7-C8-C9-N10 -17°; C8-C9-N10-H31 -179°; C3 on C6 equatorial; C9 on C8 axial; C13 on C12 axial  0.86
3          C1-C2-C3-N4 31°; C3-N4-O5-H27 -175°; C2-C3-C6-N7 94°; N7-C8-C9-N10 -23°; C8-C9-N10-H31 -2°; hydrogen bond O14-H···O11 1.84 Å                          2.18
4          C1-C2-C3-N4 31°; C3-N4-O5-H27 -176°; C2-C3-C6-N7 84°; N7-C8-C9-N10 24°; C8-C9-N10-H31 180°; hydrogen bond O14-H···O11 1.88 Å                          2.74
5          C1-C2-C3-N4 177°; C3-N4-O5-H27 -176°; C2-C3-C6-N7 81°; N7-C8-C9-N10 -12°; C8-C9-N10-H31 7°                                                            3.37